Relaxed molecules, computed positions (Å). Atoms in the order of the SMILES, hydrogens last

# O=C(O)CCc1cccs1

Double bond: O1=C2
Aromatic bonds: C6:C7, C6:S10, C7:C8, C8:C9, C9:S10

Angles: O1–C2–O3 122°, O1–C2–C4 126°, O3–C2–C4 112°, C2–C4–C5 112°, C4–C5–C6 112°, C5–C6–C7 129°, C5–C6–S10 120°, C7–C6–S10 111°, C6–C7–C8 113°, C7–C8–C9 112°, C8–C9–S10 111°, C6–S10–C9 92°

atom,x (Å),y (Å),z (Å)
O1,2.14,-1.08,0.58
C2,1.12,-1.61,0.94
O3,0.90,-2.93,0.79
C4,-0.03,-0.93,1.63
C5,-0.04,0.58,1.37
C6,-0.43,0.91,-0.04
C7,0.37,1.07,-1.13
C8,-0.36,1.32,-2.33
C9,-1.71,1.36,-2.12
S10,-2.09,1.08,-0.47
H11,1.70,-3.29,0.37
H12,-0.95,-1.39,1.31
H13,0.09,-1.13,2.69
H14,-0.73,1.05,2.07
H15,0.95,0.98,1.56
H16,1.45,0.99,-1.08
H17,0.10,1.48,-3.29
H18,-2.49,1.53,-2.84

# CO/C=C/[C@H]1C[C@H]1[SiH3]

Double bond: C3=C4

Angles: C1–O2–C3 116°, O2–C3–C4 128°, C3–C4–C5 123°, C4–C5–C6 122°, C4–C5–C7 120°, C6–C5–C7 60°, C5–C6–C7 61°, C5–C7–C6 59°, C5–C7–Si8 121°, C6–C7–Si8 120°

C3=C4 E: O2 and C5 on opposite sides

atom,x (Å),y (Å),z (Å)
C1,1.33,-2.62,1.17
O2,1.87,-1.94,0.06
C3,1.46,-0.66,-0.10
C4,0.60,0.03,0.66
C5,0.21,1.42,0.36
C6,0.18,1.95,-1.04
C7,-1.13,1.71,-0.31
Si8,-2.25,0.33,-0.83
H9,1.75,-3.62,1.14
H10,0.24,-2.68,1.10
H11,1.60,-2.13,2.10
H12,1.91,-0.22,-0.98
H13,0.17,-0.42,1.54
H14,0.49,2.15,1.11
H15,0.48,2.97,-1.21
H16,0.42,1.27,-1.85
H17,-1.62,2.61,0.04
H18,-2.79,-0.40,0.33
H19,-3.39,0.89,-1.60
H20,-1.52,-0.62,-1.70

# CC(=O)C/C=C\C(=O)OCOC(F)(F)F

Double bonds: C2=O3, C5=C6, C7=O8

Angles: C1–C2–O3 123°, C1–C2–C4 115°, O3–C2–C4 122°, C2–C4–C5 113°, C4–C5–C6 125°, C5–C6–C7 122°, C6–C7–O8 128°, C6–C7–O9 110°, O8–C7–O9 122°, C7–O9–C10 115°, O9–C10–O11 111°, C10–O11–C12 115°, O11–C12–F13 108°, O11–C12–F14 113°, O11–C12–F15 112°, F13–C12–F14 108°, F13–C12–F15 108°, F14–C12–F15 107°

C5=C6 Z: C4 and C7 on the same side

atom,x (Å),y (Å),z (Å)
C1,0.62,-2.61,2.53
C2,1.00,-1.16,2.46
O3,0.53,-0.32,3.19
C4,2.05,-0.81,1.40
C5,2.08,0.64,1.06
C6,1.12,1.30,0.38
C7,-0.09,0.64,-0.11
O8,-0.40,-0.52,0.02
O9,-0.88,1.54,-0.77
C10,-2.06,1.02,-1.31
O11,-1.82,0.39,-2.56
C12,-1.86,1.20,-3.63
F13,-1.58,0.49,-4.70
F14,-0.99,2.21,-3.56
F15,-3.07,1.75,-3.80
H16,0.02,-2.84,1.65
H17,0.04,-2.80,3.43
H18,1.50,-3.25,2.50
H19,3.02,-1.13,1.80
H20,1.85,-1.42,0.52
H21,2.92,1.22,1.41
H22,1.21,2.35,0.18
H23,-2.74,1.85,-1.43
H24,-2.47,0.24,-0.68

# F[C@H](S)Cl

Angles: F1–C2–S3 111°, F1–C2–Cl4 108°, S3–C2–Cl4 113°

C2 [C@H]: H5, S3, Cl4 anticlockwise seen from F1

atom,x (Å),y (Å),z (Å)
F1,1.03,-0.71,-0.85
C2,0.09,0.18,-0.42
S3,0.29,0.55,1.32
Cl4,-1.50,-0.48,-0.82
H5,0.22,1.11,-0.97
H6,-0.13,-0.65,1.74